Conformers of COC[C@@H]1O[C@@H]1C(F)(F)F, computed (gas phase, atoms numbered as in the SMILES, hydrogens last, from a machine-learned potential, ±0.1 kcal/mol)

{"conformer": "1", "shape": "C1-O2-C3-C4 72°; O2-C3-C4-O5 -94°; O5-C6-C7-F8 87°", "energy_above_the_lowest_kcal_per_mol": 0.00}
{"conformer": "2", "shape": "C1-O2-C3-C4 178°; O2-C3-C4-O5 -106°; O5-C6-C7-F8 80°", "energy_above_the_lowest_kcal_per_mol": 0.16}
{"conformer": "3", "shape": "C1-O2-C3-C4 179°; O2-C3-C4-O5 143°; O5-C6-C7-F8 77°", "energy_above_the_lowest_kcal_per_mol": 0.60}
{"conformer": "4", "shape": "C1-O2-C3-C4 -76°; O2-C3-C4-O5 178°; O5-C6-C7-F8 -159°", "energy_above_the_lowest_kcal_per_mol": 0.87}